# Geometry (calculated, gas phase, Å, at the energy minimum)

34
C13H16ClNO2S
H 1.94 3.12 -0.05
H 2.99 -0.20 2.61
C 0.10 -1.25 -0.01
C 1.25 -0.77 0.61
H 4.14 1.96 3.09
H -0.81 3.50 1.24
C -1.84 -2.29 -1.02
C -0.82 -0.41 -0.64
H -3.45 -2.14 -3.03
H 5.31 0.64 2.90
H 0.49 4.70 1.23
C 0.86 2.97 -0.03
H 3.90 -0.36 1.10
O -2.72 -3.20 -1.42
H 1.93 -1.44 1.10
H -4.15 -4.55 -3.16
C -3.84 -2.67 -2.16
C 1.47 0.60 0.58
Cl -1.71 2.01 -1.41
C -0.56 0.97 -0.65
C 3.49 0.36 1.82
O 2.55 1.20 1.16
H -5.56 -3.48 -3.11
N -1.92 -1.03 -1.21
C 4.57 1.25 2.38
C 0.58 1.50 -0.06
C -4.71 -3.84 -2.54
H 0.69 3.19 2.12
C 0.27 3.63 1.22
H -4.36 -1.96 -1.53
S -0.45 -2.89 -0.14
H -5.07 -4.36 -1.66
H 5.06 1.80 1.58
H 0.44 3.43 -0.92
SMILES: CCOc1nc2c(Cl)c(CC)c(OCC)cc2s1

25
C10H10N2O3
C -3.27 2.79 1.03
O -2.47 -1.53 -0.72
C 1.03 -1.46 -0.57
C -0.96 0.17 0.05
H -3.80 2.86 0.08
H 4.65 -0.29 0.05
H -3.18 3.79 1.45
C 2.59 0.24 0.20
C -1.21 -1.14 -0.51
C 3.40 -1.88 -0.67
C 2.11 -2.31 -0.89
C -1.90 2.19 0.84
C 1.27 -0.19 -0.02
H -3.86 2.19 1.72
O -2.08 0.87 0.29
N 0.21 0.64 0.29
C 3.63 -0.61 -0.12
N -0.24 -1.93 -0.81
H -1.35 2.10 1.78
H 0.90 -3.60 -1.48
H 4.22 -2.54 -0.92
H -3.05 -0.82 -0.44
H -1.29 2.77 0.15
H 2.76 1.22 0.62
O 1.86 -3.53 -1.41
SMILES: CCOc1nc2cccc(O)c2nc1O

29
C11H14N2O2
C 1.11 -1.13 0.93
C 2.72 -4.07 2.21
O 1.46 -2.40 1.11
N 1.57 -0.08 1.55
H 3.08 -4.46 1.26
H -0.33 -1.54 -0.57
H -4.07 1.30 -3.84
H -3.21 2.11 -1.65
N 0.15 -0.87 -0.00
H 1.81 -4.60 2.49
C 0.87 0.98 0.98
C -0.02 0.50 0.02
H -3.94 -0.04 -2.70
C -3.38 0.69 -3.27
C 0.10 3.18 0.52
H -1.42 3.39 -0.98
C -0.87 1.33 -0.71
C 0.94 2.35 1.25
H -1.99 2.30 -2.91
H 3.36 -2.04 1.84
C 2.47 -2.59 2.12
C -0.79 2.69 -0.45
H 2.10 -2.18 3.06
H 3.48 -4.27 2.97
C -2.57 1.57 -2.35
H 1.62 2.73 1.99
H 0.13 4.25 0.70
O -1.68 0.73 -1.62
H -2.72 0.17 -3.96
SMILES: CCOc1nc2cccc(OCC)c2[nH]1

25
C8H9BrN4O3
N -1.20 1.41 2.35
N -1.15 -0.43 -0.67
H 0.93 2.89 2.38
H 0.90 -3.28 -3.53
C 0.13 -0.57 -0.88
C 0.28 -2.49 -3.93
N -2.69 0.52 0.90
Br 2.96 -0.34 -0.49
H -1.09 -2.46 -2.24
O 1.02 1.64 4.01
H -3.22 1.53 2.58
C 1.17 -0.05 -0.03
C 1.57 2.14 2.85
N -2.46 1.19 2.01
O 1.86 1.13 1.87
H 0.91 -1.79 -4.48
H -0.45 -2.92 -4.62
H -1.08 -0.97 -3.18
H 2.55 2.55 3.08
C -0.53 0.82 1.35
O 0.56 -1.24 -1.94
C -0.45 -1.78 -2.81
H 0.07 1.56 3.86
C -1.45 0.26 0.45
C 0.87 0.67 1.10
SMILES: CCOc1nc2n[nH]nc2c(OCO)c1Br

33
C14H12N6O
C -0.80 1.67 0.23
H -3.33 2.32 0.51
H 3.18 3.34 -1.96
C -0.07 -3.23 -0.30
N 2.18 5.07 -1.54
H -3.36 0.22 2.75
H -4.70 1.29 2.34
O -1.78 0.99 0.80
H 3.27 -2.66 -0.09
H -0.99 -2.67 -0.35
N 1.09 5.66 -0.99
C -3.84 0.77 1.94
N 1.25 -1.12 -0.20
N 0.15 -0.53 -0.25
H -4.18 0.05 1.19
C 2.29 3.76 -1.51
C 1.31 2.94 -0.94
C 1.34 1.52 -0.88
H -0.99 -5.16 -0.38
H -2.49 2.47 2.06
C -2.88 1.76 1.33
C 0.29 0.88 -0.29
C 0.21 3.61 -0.40
C 2.36 -4.62 -0.17
H 3.29 -5.16 -0.12
C 2.35 -3.23 -0.15
C -0.05 -4.62 -0.32
H 2.16 0.96 -1.30
C 1.15 -5.31 -0.25
N 0.13 4.97 -0.44
N -0.84 2.98 0.19
C 1.14 -2.54 -0.22
H 1.15 -6.39 -0.27
SMILES: CCOc1nc2nnncc2cc1/N=N/c1ccccc1

33
C12H15N3O2S
C 2.27 1.60 -2.20
C -3.24 2.08 0.79
O -1.03 1.56 0.11
N 3.18 1.81 -3.12
C 1.01 -0.05 0.95
C 1.11 2.36 -2.51
H -0.78 -1.70 2.63
C 0.16 -1.29 0.72
H -2.89 2.35 1.78
H 0.32 -4.71 -0.20
C -0.02 -2.14 1.98
C 0.65 -3.91 0.46
S 0.93 -2.40 -0.52
H -4.13 2.66 0.56
N 1.32 3.03 -3.62
N -0.03 2.38 -1.76
H 3.13 0.19 -0.77
H -2.50 2.07 -1.25
C 2.28 0.79 -1.03
H 0.92 -2.17 2.52
C -0.38 -3.54 1.51
H -0.82 -0.99 0.34
H 2.00 -0.36 1.29
H -1.89 3.40 -0.28
H -3.51 1.02 0.79
H -0.39 -4.26 2.33
C 0.02 1.63 -0.71
C -2.18 2.35 -0.25
C 1.15 0.80 -0.28
H 1.59 -4.22 0.93
H 0.54 0.54 1.75
H -1.38 -3.54 1.06
O 2.59 2.68 -3.99
SMILES: CCOc1nc2nonc2cc1C[C@@H]1CCCS1